**Electron affinities of radicals, calculated (isolated molecules, 298.15 K, machine-learned potential, ±0.8 kcal/mol)**

radical: anion, electron affinity (kcal/mol)
CCN(C)c1ccc(S(=O)(=O)C2(F)CC3CCC[N]C3C2)c(N)c1: CCN(C)c1ccc(S(=O)(=O)C2(F)CC3CCC[N-]C3C2)c(N)c1, 27.1
CCN(C)c1ccc(S(=O)(=O)C2(F)CC3CCCNC3C2)c([NH])c1: CCN(C)c1ccc(S(=O)(=O)C2(F)CC3CCCNC3C2)c([NH-])c1, 56.4
CCN(C)c1nc(S(=O)(=O)[N][Si](C)(C)C)ns1: CCN(C)c1nc(S(=O)(=O)[N-][Si](C)(C)C)ns1, 85.9